# Geometry (calculated, isolated molecules, Å, at the energy minimum)

## COC(=O)CC(C)(C)[C@]1([C@H](C)c2nnns2)CS[C@H](C(F)F)C1, C14H21F2N3O2S2

44
COC(=O)CC(C)(C)[C@]1([C@H](C)c2nnns2)CS[C@H](C(F)F)C1
C -0.005 -3.645 -3.340
C 0.236 -0.159 -2.249
H -0.090 -4.177 -2.396
H 0.996 -3.784 -3.737
H -2.253 0.459 -0.567
H -0.751 -3.992 -4.045
H 2.751 0.457 -1.672
C 0.692 0.728 -1.070
C 0.565 -1.631 -2.300
C 0.383 1.415 1.368
F 0.425 3.559 3.321
C -0.720 1.731 2.397
N 1.107 -1.639 3.975
H -0.576 1.188 3.331
C -1.411 -1.779 0.127
O 1.462 -2.204 -1.738
H 0.736 2.357 0.958
S -2.317 1.223 1.689
C -0.026 -1.263 2.110
H -2.333 -1.480 0.626
H -0.389 2.321 -2.129
H 1.229 0.937 1.853
O -0.276 -2.251 -3.149
S -1.225 -1.681 3.245
H -1.556 -1.658 -0.944
C 0.567 2.157 -1.633
C -0.186 0.544 0.227
C 2.177 0.508 -0.746
H 0.714 0.242 -3.149
H -1.563 3.474 3.416
C -1.606 1.095 0.033
F -0.877 3.960 1.617
N -0.063 -1.884 4.434
H -1.580 2.085 -0.411
H 0.687 -1.417 0.211
H -0.835 -0.046 -2.424
H 2.559 1.346 -0.165
C -0.211 -0.982 0.643
N 1.164 -1.299 2.666
H 0.690 2.925 -0.873
C -0.753 3.204 2.741
H -1.252 -2.840 0.319
H 2.369 -0.408 -0.195
H 1.349 2.306 -2.377

Rotational constants (GHz): 0.299, 0.186, 0.143

## C1=C([C@H]2CO2)C[C@@H]1C1CC1, C9H12O

22
C1=C([C@H]2CO2)C[C@@H]1C1CC1
H -0.219 2.885 0.518
H -2.433 3.217 -0.564
H 2.776 -2.274 0.721
C 1.982 -2.965 0.465
C -0.194 -0.251 -1.108
H 2.251 0.296 0.318
H -2.239 1.646 -1.461
C 0.323 1.069 -0.568
H -2.054 0.411 0.706
H 2.287 -3.971 0.205
H -2.247 1.975 1.621
O 0.823 -2.876 1.287
H 0.948 1.609 -1.283
C -1.900 1.480 0.727
H -0.891 -0.501 -1.897
H 0.132 -3.081 -0.710
C 0.546 -0.993 -0.270
H 0.888 0.322 1.468
C 1.170 0.198 0.423
C 0.729 -2.433 -0.078
C -0.667 2.013 0.058
C -2.010 2.225 -0.578

Rotational constants (GHz): 3.679, 0.684, 0.668

## CCOB(OC)[C@H]1CC[C@](N)(NC(C)=O)S1, C9H19BN2O3S

35
CCOB(OC)[C@H]1CC[C@](N)(NC(C)=O)S1
H -0.896 -3.107 -1.793
O -0.857 -3.658 1.294
C 0.845 0.351 -1.450
H 3.316 3.910 0.569
C -0.385 0.828 -0.683
H -2.025 -4.994 -1.473
H 1.894 -1.420 0.483
O -1.167 2.810 0.803
H 1.012 0.965 -2.336
H 0.925 3.312 2.382
O 1.122 2.447 0.520
C 0.209 -1.835 -0.533
N -0.576 -3.006 -0.848
H 1.451 -1.595 -2.262
C -1.969 -4.942 -0.388
H -0.252 -1.148 -2.511
C 0.590 -1.101 -1.814
N 1.387 -2.245 0.191
H -3.126 3.070 1.263
H 3.328 2.790 1.934
H 1.732 0.443 -0.823
C 1.380 3.530 1.416
H -2.968 -4.798 0.018
C 2.874 3.698 1.540
C -2.529 2.490 0.565
H -1.212 0.980 -1.381
H 1.087 -2.718 1.037
H 3.104 4.522 2.214
H -2.816 2.757 -0.452
H -1.582 -5.880 -0.000
C -1.091 -3.822 0.108
H 0.912 4.436 1.028
B -0.157 2.085 0.250
H -2.724 1.430 0.726
S -0.839 -0.585 0.406

Rotational constants (GHz): 0.876, 0.239, 0.219

## CCOB(OC)[C@H]1CC[C@@](N)(NC(C)=O)S1, C9H19BN2O3S

35
CCOB(OC)[C@H]1CC[C@@](N)(NC(C)=O)S1
H 0.315 2.693 2.788
O 2.408 -1.907 -1.643
H -0.695 1.102 -3.266
C -1.484 1.079 -1.218
C -2.614 -1.477 2.271
O -0.456 1.363 1.473
H -2.228 -2.218 1.570
H -0.618 1.389 3.535
H -0.682 1.724 -0.857
C 3.434 0.136 -0.939
H 3.423 1.162 -1.300
H -2.703 -1.932 3.253
H -3.599 -1.150 1.941
H -2.802 -0.339 -0.251
C -1.763 -0.015 -0.179
H -2.362 1.712 -1.344
C 0.108 1.625 2.759
C -0.041 -0.648 -2.209
H -0.709 -2.089 -3.439
H 4.386 -0.329 -1.172
B -1.321 0.329 1.299
H 1.815 1.038 3.924
H 1.163 -0.242 2.893
H -1.948 -0.105 -2.961
H 0.885 -2.210 -3.062
C 1.376 0.824 2.950
H 1.157 0.955 -1.600
S -0.727 -1.467 -0.665
N 1.219 0.002 -1.916
C 2.326 -0.696 -1.531
N 0.142 -1.562 -3.298
O -1.728 -0.375 2.392
H 3.310 0.144 0.144
H 2.105 1.076 2.181
C -1.091 0.409 -2.523

Rotational constants (GHz): 0.614, 0.367, 0.293